Computed positions (Å) and forces (kcal/mol/Å, ±0.2), distorted molecules. Atoms in the order of the SMILES, hydrogens last

## CC(=O)CC(=N)CC(C)(C)C

Energy above the relaxed shape: 161.6 kcal/mol

| atom | x (Å) | y (Å) | z (Å) | Fx (kcal/mol/Å) | Fy (kcal/mol/Å) | Fz (kcal/mol/Å) |
| --- | --- | --- | --- | --- | --- | --- |
| C1 | 2.277 | 1.449 | 2.905 | 18.7 | 42.3 | -37.4 |
| C2 | 2.198 | 0.577 | 1.489 | -178.3 | 428.2 | 118.7 |
| O3 | 2.800 | -0.288 | 1.444 | 234.5 | -390.9 | -55.3 |
| C4 | 1.448 | 1.342 | 0.480 | -99.4 | -88.9 | -6.6 |
| C5 | -0.073 | 0.750 | 0.686 | 83.2 | -117.4 | -52.2 |
| N6 | -0.914 | 1.359 | 1.299 | -125.6 | 40.4 | 66.7 |
| C7 | -0.321 | -0.828 | 0.207 | 36.1 | 45.5 | -13.9 |
| C8 | -0.994 | -0.884 | -1.283 | 112.6 | -1.1 | 87.3 |
| C9 | -0.100 | -0.029 | -2.164 | -23.2 | -332.3 | -51.5 |
| C10 | -1.111 | -2.339 | -1.650 | 27.1 | 12.7 | 88.1 |
| C11 | -2.158 | -0.199 | -1.190 | -272.2 | 104.1 | 58.0 |
| H12 | 2.890 | 2.441 | 2.886 | -23.6 | -36.0 | -19.5 |
| H13 | 2.707 | 0.990 | 3.744 | 15.6 | -35.8 | 16.9 |
| H14 | 1.318 | 1.740 | 3.206 | -37.8 | 13.2 | 6.8 |
| H15 | 1.583 | 0.996 | -0.485 | 26.0 | -13.1 | -45.6 |
| H16 | 1.255 | 2.337 | 0.474 | 9.5 | 70.3 | 19.6 |
| H17 | -1.884 | 0.813 | 1.462 | 66.1 | 30.8 | -15.6 |
| H18 | 0.650 | -1.365 | 0.230 | -4.6 | 10.9 | -11.7 |
| H19 | -0.837 | -1.323 | 1.019 | -22.3 | 2.0 | -2.4 |
| H20 | 0.797 | -0.613 | -2.248 | 24.4 | 8.6 | -2.0 |
| H21 | 0.008 | 0.844 | -2.139 | 36.5 | 297.4 | 50.5 |
| H22 | -0.514 | -0.108 | -3.138 | -13.5 | -11.5 | -31.3 |
| H23 | -0.069 | -2.622 | -1.649 | 1.2 | -23.5 | -16.8 |
| H24 | -1.658 | -2.915 | -0.837 | 14.8 | 18.1 | -23.2 |
| H25 | -1.643 | -2.342 | -2.503 | -31.5 | -20.4 | -75.6 |
| H26 | -2.928 | -0.215 | -2.083 | 44.0 | -1.9 | 24.8 |
| H27 | -2.244 | 0.966 | -0.818 | 24.7 | -63.8 | -28.5 |
| H28 | -3.020 | -0.616 | -0.308 | 57.3 | 12.2 | -48.3 |

## N#Cc1ccc([C@H](CCO)N=O)cc1

Energy above the relaxed shape: 6.9 kcal/mol

| atom | x (Å) | y (Å) | z (Å) | Fx (kcal/mol/Å) | Fy (kcal/mol/Å) | Fz (kcal/mol/Å) |
| --- | --- | --- | --- | --- | --- | --- |
| N1 | -2.009 | 2.806 | 4.150 | -0.3 | -0.5 | 0.3 |
| C2 | -1.469 | 2.173 | 3.344 | 0.6 | 4.7 | 0.0 |
| C3 | -0.800 | 1.393 | 2.343 | -15.2 | -32.1 | 15.7 |
| C4 | -0.015 | 2.027 | 1.379 | -1.4 | -6.4 | 0.9 |
| C5 | 0.628 | 1.270 | 0.412 | 0.1 | -0.6 | -0.3 |
| C6 | 0.490 | -0.117 | 0.389 | -3.4 | 2.8 | 5.7 |
| C7 | 1.172 | -0.917 | -0.685 | -1.3 | -1.2 | 0.8 |
| C8 | 0.187 | -1.538 | -1.680 | 0.4 | -0.1 | -0.4 |
| C9 | -0.669 | -0.492 | -2.359 | 0.4 | 0.0 | -0.3 |
| O10 | 0.205 | 0.437 | -2.988 | -0.1 | -0.7 | 0.3 |
| N11 | 1.873 | -2.075 | -0.040 | 0.6 | 0.0 | -0.3 |
| O12 | 2.992 | -2.239 | -0.457 | -0.4 | 0.0 | 0.1 |
| C13 | -0.296 | -0.744 | 1.358 | -24.1 | 3.1 | 32.8 |
| C14 | -0.987 | -0.035 | 2.394 | 92.8 | 71.3 | -115.6 |
| H15 | 0.088 | 3.103 | 1.396 | -0.7 | -0.6 | 0.8 |
| H16 | 1.235 | 1.755 | -0.340 | 0.1 | 0.1 | -0.1 |
| H17 | 1.910 | -0.318 | -1.214 | 0.1 | 0.4 | 0.0 |
| H18 | 0.756 | -2.090 | -2.430 | -0.2 | 0.3 | 0.3 |
| H19 | -0.460 | -2.246 | -1.158 | 0.0 | 0.0 | 0.0 |
| H20 | -1.315 | -0.978 | -3.094 | 0.1 | 0.0 | 0.0 |
| H21 | -1.301 | 0.012 | -1.623 | -0.1 | 0.2 | 0.2 |
| H22 | -0.323 | 1.070 | -3.475 | -0.2 | 0.4 | -0.2 |
| H23 | -0.396 | -1.820 | 1.355 | 1.9 | -1.6 | -2.9 |
| H24 | -1.543 | -0.478 | 3.087 | -49.7 | -39.5 | 62.0 |